Length of the C=O bond by substituent (calculated, gas phase)

substituent	molecule	length of the C=O bond (Å)
cyano	CS(=O)(=O)CC(=O)Nc1cccc(C#N)c1	1.215
trifluoromethyl	CS(=O)(=O)CC(=O)Nc1cccc(C(F)(F)F)c1	1.215
nitro	CS(=O)(=O)CC(=O)Nc1cccc([N+](=O)[O-])c1	1.215
bromo	CS(=O)(=O)CC(=O)Nc1cccc(Br)c1	1.215
chloro	CS(=O)(=O)CC(=O)Nc1cccc(Cl)c1	1.215
fluoro	CS(=O)(=O)CC(=O)Nc1cccc(F)c1	1.215
methylsulfonyl	CS(=O)(=O)CC(=O)Nc1cccc(S(C)(=O)=O)c1	1.216
acetoxy	CC(=O)Oc1cccc(NC(=O)CS(C)(=O)=O)c1	1.216
ethynyl	C#Cc1cccc(NC(=O)CS(C)(=O)=O)c1	1.216
formyl	CS(=O)(=O)CC(=O)Nc1cccc(C=O)c1	1.216
carboxy	CS(=O)(=O)CC(=O)Nc1cccc(C(=O)O)c1	1.216
methoxycarbonyl	COC(=O)c1cccc(NC(=O)CS(C)(=O)=O)c1	1.216
H	CS(=O)(=O)CC(=O)Nc1ccccc1	1.216
cyclopropyl	CS(=O)(=O)CC(=O)Nc1cccc(C2CC2)c1	1.216
methyl	Cc1cccc(NC(=O)CS(C)(=O)=O)c1	1.216
vinyl	C=Cc1cccc(NC(=O)CS(C)(=O)=O)c1	1.216
hydroxymethyl	CS(=O)(=O)CC(=O)Nc1cccc(CO)c1	1.216
mercapto	CS(=O)(=O)CC(=O)Nc1cccc(S)c1	1.217
ethyl	CCc1cccc(NC(=O)CS(C)(=O)=O)c1	1.217
aminomethyl	CS(=O)(=O)CC(=O)Nc1cccc(CN)c1	1.217
acetyl	CC(=O)c1cccc(NC(=O)CS(C)(=O)=O)c1	1.217
isopropyl	CC(C)c1cccc(NC(=O)CS(C)(=O)=O)c1	1.217
amino	CS(=O)(=O)CC(=O)Nc1cccc(N)c1	1.217
tert-butyl	CC(C)(C)c1cccc(NC(=O)CS(C)(=O)=O)c1	1.217
hydroxy	CS(=O)(=O)CC(=O)Nc1cccc(O)c1	1.217
methylthio	CSc1cccc(NC(=O)CS(C)(=O)=O)c1	1.217
carbamoyl	CS(=O)(=O)CC(=O)Nc1cccc(C(N)=O)c1	1.217
acetamido	CC(=O)Nc1cccc(NC(=O)CS(C)(=O)=O)c1	1.218
methoxy	COc1cccc(NC(=O)CS(C)(=O)=O)c1	1.218
dimethylamino	CN(C)c1cccc(NC(=O)CS(C)(=O)=O)c1	1.218